Calculated reaction energies (isolated molecules, 298.15 K, ±3 kJ/mol):

reaction: type; reaction enthalpy (kJ/mol)
- O=[N+]([O-])OCCCCl + ClCl -> O=[N+]([O-])OC(Cl)CCCl + Cl: chlorination of a saturated carbon; -122.7
- COCC1=NCCO1 + ClCl -> COCC1=NCC(Cl)O1 + Cl: chlorination of a saturated carbon; -135.7
- NC1CSC(N)C1 + OO -> NC1CC(N)S(=O)C1 + O: oxidation of the sulfur atom with hydrogen peroxide; -222.3
- CCC=CCN[N+](=O)[O-] + C -> CC=CCC + CN[N+](=O)[O-]: exchange of groups with methane; 16.7